Reaction energies (calculated, gas phase, 298.15 K, ±2 kJ/mol):

reaction	reaction enthalpy (kJ/mol)	ΔG (kJ/mol)	log10 K
CSC(=O)C(=O)SC + chlorine, ClCl ⇌ CSC(=O)C(=O)SCCl + hydrogen chloride, Cl	-102.1	-100.9	17.7
CSC(=O)C(=O)SC + methane, C ⇌ CSC(C)=O + CSC=O	13.3	-1.3	0.2
CSC(=O)C=O + methane, C ⇌ acetaldehyde, CC=O + CSC=O	-1.2	-9.1	1.6
CSC(=O)C=O + water, O ⇌ CSC(=O)C(O)O	-50.1	-1.3	0.2
N#CC(=O)C(=O)Br + hydrogen, [H][H] ⇌ N#CC(O)C(=O)Br	-110.4	-74.6	13.1
N#CC(=O)C(=O)Br + hydroxylamine, NO ⇌ N#CC(=NO)C(=O)Br + water, O	-79.4	-71.9	12.6